**Geometry, calculated (isolated molecules, Å, at the energy minimum)**

29
C11H14N2O2
H 0.138 3.263 -0.687
H -0.033 -1.809 3.676
H 0.643 -0.217 -3.383
C -0.795 1.999 0.787
H -0.393 0.753 3.053
C 0.396 -0.214 1.475
N 0.336 0.102 2.820
C 0.582 -1.100 -2.755
H 1.630 -1.216 3.799
C 1.057 -1.653 -0.358
C -0.052 0.409 -0.830
O -0.728 -3.004 -3.080
H -0.184 1.780 -2.522
H -1.719 1.196 -1.915
H 1.517 -2.573 -0.695
H -1.620 3.333 -0.761
H -1.821 1.838 1.132
C 0.584 -0.916 3.818
H 0.376 -0.498 4.799
C 0.536 -0.768 -1.298
H 1.374 -1.805 -2.986
H 1.403 -2.109 1.700
N -0.697 -1.787 -3.157
H -0.287 2.599 1.544
C -0.720 1.513 -1.611
C -0.111 0.683 0.528
O -1.630 -1.076 -3.500
C -0.773 2.670 -0.599
C 0.991 -1.392 1.006
SMILES: CNc1ccc(C[N+](=O)[O-])c2c1CCC2

34
C12H20OS
H 0.891 1.537 0.774
H -0.248 -2.651 2.171
C 2.345 -0.437 -0.732
C -2.748 0.249 -1.370
H 1.738 -1.442 2.519
H 0.542 -0.164 2.757
S -1.223 -0.713 -1.349
H 1.994 0.146 1.816
H -3.170 0.305 -0.370
C 1.530 0.795 -1.154
H 2.950 -0.759 -1.581
C -0.589 -2.075 1.312
C 0.432 1.215 -0.166
H 3.051 -0.155 0.050
H 0.568 2.844 -2.451
C -0.409 2.366 -0.635
H -1.837 -0.973 2.768
H 2.137 -2.389 0.187
C -1.720 -1.095 1.693
H 0.960 -2.073 -1.077
C 1.238 -0.599 2.040
H -3.431 -0.293 -2.021
H -0.919 -2.758 0.535
H -0.874 3.898 -1.993
C -0.391 -0.024 0.182
H -2.586 1.248 -1.761
C 1.492 -1.617 -0.239
H 2.210 1.636 -1.301
C 0.496 -1.123 0.800
C -0.224 3.069 -1.751
H 1.054 0.597 -2.115
H -1.223 2.635 0.030
H -2.674 -1.401 1.263
O -1.362 0.203 1.168
SMILES: C=C[C@@H]1CCC[C@]2(C)CCO[C@@]12SC

34
C12H20OS
H -1.124 -1.631 2.985
H -1.994 -0.343 2.174
H 2.374 1.205 0.953
C 1.409 3.027 1.329
H -0.194 -2.416 0.854
H 0.155 0.522 3.088
H -0.907 -1.418 -2.548
H 0.476 3.563 1.443
H -1.948 -2.436 0.781
C -1.080 -1.776 0.840
C 0.200 0.867 0.975
H -0.677 1.521 1.006
H -2.724 0.366 0.104
C 1.657 1.727 -2.098
C -1.054 -0.920 -0.439
H -3.170 -1.098 -0.768
H -2.440 0.252 -1.634
H 1.977 2.551 -1.470
C 0.110 0.099 -0.350
H 2.324 3.593 1.429
S -0.062 1.277 -1.784
C 0.141 -0.081 2.179
C -0.562 -1.805 -1.592
C -2.423 -0.307 -0.699
H 1.710 2.015 -3.145
H 1.439 -2.625 -1.148
O 1.256 -0.701 -0.505
H 2.295 0.863 -1.928
C -1.095 -0.963 2.123
H 1.039 -0.703 2.187
C 0.967 -1.706 -1.491
C 1.427 1.721 1.068
H 1.412 -1.413 -2.443
H -0.917 -2.828 -1.479
SMILES: C=C[C@@H]1CCC[C@]2(C)CCO[C@]12SC

24
C8H12NO2P
H -1.402 -0.169 2.961
C -1.096 -0.632 2.031
H 0.819 0.300 1.911
H 1.892 -2.658 -1.060
C 1.672 -0.797 -0.058
H -1.433 0.639 -1.260
P -0.703 1.804 0.780
H -2.420 -2.246 2.232
H 1.594 2.469 0.331
H 0.443 3.324 -0.699
H -2.255 2.193 -1.018
O 0.363 -0.642 0.132
H 2.952 -1.381 -1.653
N 0.242 -1.093 -3.242
O 2.549 -0.402 0.661
H 0.891 1.659 -1.091
C -1.890 1.296 -0.520
H -1.384 -2.241 0.699
C 0.695 2.353 -0.273
C -0.055 0.128 1.281
C 1.941 -1.600 -1.320
H -2.740 0.791 -0.065
C 0.987 -1.327 -2.391
C -1.663 -1.768 1.629
SMILES: C=C[C@@H](OC(=O)CC#N)P(C)C

16
C5H9NO
H -1.359 0.200 0.239
O -0.456 -1.412 -0.803
H 1.627 0.197 -0.457
C 0.825 0.461 0.235
N -1.905 -0.187 -2.382
H 1.143 -1.218 1.619
H -2.663 -0.343 -1.733
C 1.242 0.572 2.700
H 1.192 1.653 2.692
C -0.654 -0.338 -1.747
C 1.092 -0.136 1.582
H 0.785 1.550 0.308
H -2.005 -0.836 -3.149
H 1.422 0.090 3.650
H 0.185 -0.203 -2.419
C -0.470 -0.048 -0.336
SMILES: C=CC[C@@H]1O[C@H]1N